## Calculated isomers (gas phase, 298.15 K, ±1.2 kJ/mol)

### C8H13NO4

{"isomer": "COC/C(O)=C/C(=O)CNC(C)=O", "delta_h_relative_to_the_lowest_isomer_listed_kj_per_mol": 0}
{"isomer": "COC/C(O)=C\\C(=O)CNC(C)=O", "delta_h_relative_to_the_lowest_isomer_listed_kj_per_mol": 22}

### C17H28F2N2O2

{"isomer": "CCO[C@]1(C)CC[C@@H]2[C@H](N[C@H]3CCC[C@H](/C=N\\O)[C@H]3C(F)F)[C@@H]21", "delta_h_relative_to_the_lowest_isomer_listed_kj_per_mol": 0}
{"isomer": "CCO[C@]1(C)CC[C@H]2[C@H](N[C@H]3CCC[C@H](/C=N\\O)[C@@H]3C(F)F)[C@H]21", "delta_h_relative_to_the_lowest_isomer_listed_kj_per_mol": 13}